**Bond strengths (computed, gas phase, 298.15 K, some bonds left out, from a machine-learned potential, ±0.5 kcal/mol)**

CN(C)CC(N)CC(=O)O:

bond: radicals formed | bond dissociation enthalpy (kcal/mol)
C-C: [CH2]N(C)C + N[CH]CC(=O)O | 76.6
C-N: methyl radical, [CH3] + C[N]CC(N)CC(=O)O | 78.1
C-C: CN(C)C[CH]N + [CH2]C(=O)O | 80.4
C-N: C[N]C + [CH2]C(N)CC(=O)O | 82.0
C-N: CN(C)C[CH]CC(=O)O + amino radical, [NH2] | 86.7
C-H: CN(C)C[C](N)CC(=O)O + hydrogen atom, [H] | 92.1
C-H: [CH2]N(C)CC(N)CC(=O)O + hydrogen atom, [H] | 93.4
C-C: [CH2]C(N)CN(C)C + O=[C]O | 95.6
C-H: CN(C)[CH]C(N)CC(=O)O + hydrogen atom, [H] | 95.7
C-H: CN(C)CC(N)[CH]C(=O)O + hydrogen atom, [H] | 97.5
N-H: CN(C)CC([NH])CC(=O)O + hydrogen atom, [H] | 102.6
C-O: CN(C)CC(N)C[C]=O + hydroxyl radical, [OH] | 110.6
O-H: CN(C)CC(N)CC([O])=O + hydrogen atom, [H] | 110.9

CN(C)C(Cc1ccco1)N=O:

C-N: CN(C)[CH]Cc1ccco1 + [N]=O | 33.4
C-C: CN(C)[CH]N=O + [CH2]c1ccco1 | 40.8
C-N: C[N]C + O=N[CH]Cc1ccco1 | 50.0
C-H: CN(C)[C](Cc1ccco1)N=O + hydrogen atom, [H] | 66.1
C-H: CN(C)C([CH]c1ccco1)N=O + hydrogen atom, [H] | 84.0
C-H: [CH2]N(C)C(Cc1ccco1)N=O + hydrogen atom, [H] | 92.1
C-H: CN(C)C(Cc1c[c]co1)N=O + hydrogen atom, [H] | 119.9
C-H: CN(C)C(Cc1cc[c]o1)N=O + hydrogen atom, [H] | 119.9
C-H: CN(C)C(Cc1[c]cco1)N=O + hydrogen atom, [H] | 119.9

O=C(F)C1CC1:

C-C: O=[C]F + [CH]1CC1 | 107.7
C-H: O=C(F)C1[CH]C1 + hydrogen atom, [H] | 109.9
C-H: O=C(F)[C]1CC1 + hydrogen atom, [H] | 111.3
C-F: O=[C]C1CC1 + fluorine atom, [F] | 121.5

CC(=O)CN=CC(N)=O:

C-C: acetyl radical, C[C]=O + [CH2]N=CC(N)=O | 67.9
C-N: [CH2]C(C)=O + [N]=CC(N)=O | 69.9
C-H: CC(=O)[CH]N=CC(N)=O + hydrogen atom, [H] | 80.5
C-C: methyl radical, [CH3] + NC(=O)C=NC[C]=O | 85.6
C-C: [CH]=NCC(C)=O + N[C]=O | 88.3
C-H: [CH2]C(=O)CN=CC(N)=O + hydrogen atom, [H] | 96.0
C-H: CC(=O)CN=[C]C(N)=O + hydrogen atom, [H] | 100.5
C-N: CC(=O)CN=C[C]=O + amino radical, [NH2] | 104.0
N-H: CC(=O)CN=CC([NH])=O + hydrogen atom, [H] | 116.4

C[Si](C)(C)C=CC(=O)CCc1ccccc1:

C-C: [CH2]C(=O)C=C[Si](C)(C)C + benzyl radical, [CH2]c1ccccc1 | 72.6
C-C: C[Si](C)(C)C=C[C]=O + [CH2]Cc1ccccc1 | 84.6
C-H: C[Si](C)(C)C=CC(=O)C[CH]c1ccccc1 + hydrogen atom, [H] | 88.1
C-Si: methyl radical, [CH3] + C[Si](C)C=CC(=O)CCc1ccccc1 | 89.7
C-H: C[Si](C)(C)C=CC(=O)[CH]Cc1ccccc1 + hydrogen atom, [H] | 91.5
C-C: [CH]=C[Si](C)(C)C + O=[C]CCc1ccccc1 | 92.8
C-H: [CH2][Si](C)(C)C=CC(=O)CCc1ccccc1 + hydrogen atom, [H] | 101.3
C-H: C[Si](C)(C)C=[C]C(=O)CCc1ccccc1 + hydrogen atom, [H] | 101.3
C-Si: C[Si](C)C + [CH]=CC(=O)CCc1ccccc1 | 102.2
C-H: C[Si](C)(C)[C]=CC(=O)CCc1ccccc1 + hydrogen atom, [H] | 102.2
C-C: [CH2]CC(=O)C=C[Si](C)(C)C + phenyl radical, [c]1ccccc1 | 102.9
C-H: C[Si](C)(C)C=CC(=O)CCc1[c]cccc1 + hydrogen atom, [H] | 112.2
C-H: C[Si](C)(C)C=CC(=O)CCc1c[c]ccc1 + hydrogen atom, [H] | 112.5
C-H: C[Si](C)(C)C=CC(=O)CCc1cc[c]cc1 + hydrogen atom, [H] | 112.9

CCCC=CC(=O)CC(=O)O:

C-C: ethyl radical, [CH2]C + [CH2]C=CC(=O)CC(=O)O | 72.5
C-C: CCCC=C[C]=O + [CH2]C(=O)O | 78.3
C-H: CC[CH]C=CC(=O)CC(=O)O + hydrogen atom, [H] | 83.5
C-C: [CH2]C(=O)C=CCCC + O=[C]O | 85.8
C-C: methyl radical, [CH3] + [CH2]CC=CC(=O)CC(=O)O | 90.2
C-H: CCCC=CC(=O)[CH]C(=O)O + hydrogen atom, [H] | 90.9
C-C: [CH]=CCCC + O=[C]CC(=O)O | 99.0
C-H: C[CH]CC=CC(=O)CC(=O)O + hydrogen atom, [H] | 99.3
C-H: [CH2]CCC=CC(=O)CC(=O)O + hydrogen atom, [H] | 101.6
C-C: [CH2]CC + [CH]=CC(=O)CC(=O)O | 102.8
C-H: CCC[C]=CC(=O)CC(=O)O + hydrogen atom, [H] | 107.5
C-O: CCCC=CC(=O)C[C]=O + hydroxyl radical, [OH] | 109.5
O-H: CCCC=CC(=O)CC([O])=O + hydrogen atom, [H] | 110.4
C-H: CCCC=[C]C(=O)CC(=O)O + hydrogen atom, [H] | 112.4